Computed effects of one substituent (isolated molecules, 298.15 K, ±0.5 kcal/mol)

Bond dissociation enthalpy

| substituent | molecule | product | bond dissociation enthalpy (kcal/mol) |
| --- | --- | --- | --- |
| methoxycarbonyl | COC(=O)CC(=O)OC(=O)CN | [CH2]C(=O)OC + NCC(=O)O[C]=O | 84.5 |
| methoxy | COCC(=O)OC(=O)CN | [CH2]OC + NCC(=O)O[C]=O | 85.1 |
| dimethylphosphino | CP(C)CC(=O)OC(=O)CN | [CH2]P(C)C + NCC(=O)O[C]=O | 87.2 |
| tert-butyl | CC(C)(C)CC(=O)OC(=O)CN | [CH2]C(C)(C)C + NCC(=O)O[C]=O | 90.4 |
| ethyl | CCCC(=O)OC(=O)CN | [CH2]CC + NCC(=O)O[C]=O | 90.6 |
| H | CC(=O)OC(=O)CN | [CH3] + NCC(=O)O[C]=O | 90.7 |

| substituent | molecule | product | bond dissociation enthalpy (kcal/mol) |
| --- | --- | --- | --- |
| methylthio | CSCCCF | CS[CH]CCF + [H] | 92.9 |
| methoxycarbonyl | COC(=O)CCCF | COC(=O)[CH]CCF + [H] | 95.0 |
| carbamoyl | NC(=O)CCCF | NC(=O)[CH]CCF + [H] | 95.2 |
| dihydroxyboryl | OB(O)CCCF | OB(O)[CH]CCF + [H] | 95.3 |
| methoxy | COCCCF | CO[CH]CCF + [H] | 95.5 |
| oxiranyl | FCCCC1CO1 | FCC[CH]C1CO1 + [H] | 97.8 |
| acetoxy | CC(=O)OCCCF | CC(=O)O[CH]CCF + [H] | 98.7 |
| methyl | CCCCF | C[CH]CCF + [H] | 98.9 |
| benzyl | FCCCCc1ccccc1 | FCC[CH]Cc1ccccc1 + [H] | 99.5 |
| carboxymethyl | O=C(O)CCCCF | O=C(O)C[CH]CCF + [H] | 100.2 |
| fluoromethyl | FCCCCF | FC[CH]CCF + [H] | 100.7 |
| H | CCCF | [CH2]CCF + [H] | 101.7 |

Deprotonation enthalpy

| substituent | molecule | product | deprotonation enthalpy (kcal/mol) |
| --- | --- | --- | --- |
| nitro | O=C(CCO)Nc1cccc([N+](=O)[O-])c1 | O=C([CH-]CO)Nc1cccc([N+](=O)[O-])c1 | 351.3 |
| methylsulfonyl | CS(=O)(=O)c1cccc(NC(=O)CCO)c1 | CS(=O)(=O)c1cccc(NC(=O)[CH-]CO)c1 | 352.2 |
| carboxy | O=C(CCO)Nc1cccc(C(=O)O)c1 | O=C([CH-]CO)Nc1cccc(C(=O)O)c1 | 355.6 |
| chloro | O=C(CCO)Nc1cccc(Cl)c1 | O=C([CH-]CO)Nc1cccc(Cl)c1 | 355.9 |
| acetamido | CC(=O)Nc1cccc(NC(=O)CCO)c1 | CC(=O)Nc1cccc(NC(=O)[CH-]CO)c1 | 356.8 |
| mercapto | O=C(CCO)Nc1cccc(S)c1 | O=C([CH-]CO)Nc1cccc(S)c1 | 357.0 |
| ethynyl | C#Cc1cccc(NC(=O)CCO)c1 | C#Cc1cccc(NC(=O)[CH-]CO)c1 | 357.3 |
| aminomethyl | NCc1cccc(NC(=O)CCO)c1 | NCc1cccc(NC(=O)[CH-]CO)c1 | 358.8 |
| vinyl | C=Cc1cccc(NC(=O)CCO)c1 | C=Cc1cccc(NC(=O)[CH-]CO)c1 | 359.0 |
| tert-butyl | CC(C)(C)c1cccc(NC(=O)CCO)c1 | CC(C)(C)c1cccc(NC(=O)[CH-]CO)c1 | 359.9 |
| methyl | Cc1cccc(NC(=O)CCO)c1 | Cc1cccc(NC(=O)[CH-]CO)c1 | 360.6 |
| amino | Nc1cccc(NC(=O)CCO)c1 | Nc1cccc(NC(=O)[CH-]CO)c1 | 360.9 |